Electron affinities of radicals (calculated, isolated molecules, 298.15 K, machine-learned potential, ±1.9 kJ/mol)

{"radical": "CC1CC[N]CC1", "anion": "CC1CC[N-]CC1", "electron_affinity_kj_per_mol": 78.3}
{"radical": "COc1cc(C[NH])on1", "anion": "COc1cc(C[NH-])on1", "electron_affinity_kj_per_mol": 123.5}
{"radical": "[NH]Cc1cc(O)nnn1", "anion": "[NH-]Cc1cc(O)nnn1", "electron_affinity_kj_per_mol": 153.1}
{"radical": "[CH2]C(=O)NCC(C)S", "anion": "[CH2-]C(=O)NCC(C)S", "electron_affinity_kj_per_mol": 173.0}
{"radical": "NCCC=C[CH]C(=O)O", "anion": "NCCC=C[CH-]C(=O)O", "electron_affinity_kj_per_mol": 188.7}
{"radical": "Nc1ncc([O])cn1", "anion": "Nc1ncc([O-])cn1", "electron_affinity_kj_per_mol": 220.8}
{"radical": "CCNC(=O)[CH]C#N", "anion": "CCNC(=O)[CH-]C#N", "electron_affinity_kj_per_mol": 252.4}
{"radical": "CC(=O)NCC(C)[S]", "anion": "CC(=O)NCC(C)[S-]", "electron_affinity_kj_per_mol": 255.0}
{"radical": "Fc1ccc([S])nc1", "anion": "Fc1ccc([S-])nc1", "electron_affinity_kj_per_mol": 258.5}
{"radical": "CC(=O)[N]CC(C)S", "anion": "CC(=O)[N-]CC(C)S", "electron_affinity_kj_per_mol": 277.1}
{"radical": "[C]#CCC(C#C)=NC", "anion": "[C-]#CCC(C#C)=NC", "electron_affinity_kj_per_mol": 298.4}
{"radical": "[C]#Cc1csc(C)n1", "anion": "[C-]#Cc1csc(C)n1", "electron_affinity_kj_per_mol": 306.5}
{"radical": "CC[N]C(=O)CC#N", "anion": "CC[N-]C(=O)CC#N", "electron_affinity_kj_per_mol": 314.6}
{"radical": "[C]#CC(C=C)OC(C)=N", "anion": "[C-]#CC(C=C)OC(C)=N", "electron_affinity_kj_per_mol": 329.8}
{"radical": "NCc1cc([O])nnn1", "anion": "NCc1cc([O-])nnn1", "electron_affinity_kj_per_mol": 332.5}
{"radical": "NCCC=CCC([O])=O", "anion": "NCCC=CCC(=O)[O-]", "electron_affinity_kj_per_mol": 349.4}
{"radical": "[C]#CC(CC#C)=NC", "anion": "[C-]#CC(CC#C)=NC", "electron_affinity_kj_per_mol": 350.4}